Electron affinities of radicals (computed, isolated molecules, 298.15 K, from a machine-learned potential, ±1.9 kJ/mol)

| radical | anion | electron affinity (kJ/mol) |
| --- | --- | --- |
| C[N]c1cnco1 | C[N-]c1cnco1 | 150.4 |
| O=C1[CH]CCN1S | O=C1[CH-]CCN1S | 172.4 |
| COc1ccc(-c2ccc([NH])cc2)s1 | COc1ccc(-c2ccc([NH-])cc2)s1 | 173.9 |
| CC(=O)[C](O)C(F)F | CC(=O)[C-](O)C(F)F | 188.9 |
| O=C1CCCN1[S] | O=C1CCCN1[S-] | 197.6 |
| C=CC1[CH]C(=O)N(C(F)(F)F)C1 | C=CC1[CH-]C(=O)N(C(F)(F)F)C1 | 218.6 |
| [CH2]C(=O)C(O)C(F)F | [CH2-]C(=O)C(O)C(F)F | 251.6 |
| [CH2]C(=O)CC(Cl)CO | [CH2-]C(=O)CC(Cl)CO | 259.0 |
| CC(=O)C([O])C(F)F | CC(=O)C([O-])C(F)F | 276.2 |